# Computed bonds broken and formed (isolated molecules, 298.15 K, bond dissociation enthalpies in kJ/mol, from a machine-learned potential, ±2 kJ/mol)

CC(C)(N)CCN + chloromethane (CCl) → methane (C) + CC(C)(N)C(Cl)CN
Broken: H-C in CC(C)(N)CCN 419.0, C-Cl in chloromethane (CCl) 349.7
Formed: H-C in methane (C) 438.0, C-Cl in CC(C)(N)C(Cl)CN 360.9
ΔH = 768.7 - 798.9 = -30.2 kJ/mol

C=CC(=O)CC(F)F + chlorine (ClCl) → C=CC(=O)C(Cl)C(F)F + hydrogen chloride (Cl)
Broken: C-H in C=CC(=O)CC(F)F 400.8, Cl-Cl in chlorine (ClCl) 242.0
Formed: C-Cl in C=CC(=O)C(Cl)C(F)F 311.4, H-Cl in hydrogen chloride (Cl) 431.1
ΔH = 642.8 - 742.5 = -99.7 kJ/mol

NC(=O)C1C2CCCC21 + hydrogen peroxide (OO) → hydroxylamine (NO) + O=C(O)C1C2CCCC21
Broken: N-C in NC(=O)C1C2CCCC21 411.8, O-O in hydrogen peroxide (OO) 209.5
Formed: N-O in hydroxylamine (NO) 265.9, C-O in O=C(O)C1C2CCCC21 457.7
ΔH = 621.3 - 723.6 = -102.3 kJ/mol

CC(C[N+](=O)[O-])N(C)C + hydrogen sulfide (S) → CC(CS)N(C)C + O=[NH+][O-]
Broken: C-N in CC(C[N+](=O)[O-])N(C)C 260.5, S-H in hydrogen sulfide (S) 380.5
Formed: C-S in CC(CS)N(C)C 317.2, N-H in O=[NH+][O-] 294.5
ΔH = 641.0 - 611.7 = 29.3 kJ/mol

NC(=O)C1CCN(O)C1 + chlorine (ClCl) → NC(=O)C1CN(O)CC1Cl + hydrogen chloride (Cl)
Broken: C-H in NC(=O)C1CCN(O)C1 413.1, Cl-Cl in chlorine (ClCl) 242.0
Formed: C-Cl in NC(=O)C1CN(O)CC1Cl 344.3, H-Cl in hydrogen chloride (Cl) 431.1
ΔH = 655.1 - 775.4 = -120.3 kJ/mol